Computed enthalpies of isomers (gas phase, 298.15 K):

**C11H13NO2Si (±0.2 kcal/mol)**

isomer: enthalpy above the lowest of these (kcal/mol)
O=[N+]([O-])c1ccc([C@@H]2C[C@H]2/C=C/[SiH3])cc1: 0.0
O=[N+]([O-])c1ccc([C@@H]2C[C@@H]2/C=C/[SiH3])cc1: 0.0
O=[N+]([O-])c1ccc([C@@H]2C[C@H]2/C=C\[SiH3])cc1: 1.3
O=[N+]([O-])c1ccc([C@@H]2C[C@@H]2/C=C\[SiH3])cc1: 1.6

**C15H22N4O3 (±0.3 kcal/mol)**

O=C[C@@]1(OC(=O)c2cnn[nH]2)CCCN[C@H]2CCCC[C@@H]2C1: 0.0
O=C[C@@]1(OC(=O)c2cnn[nH]2)CCCN[C@H]2CCCC[C@H]2C1: 0.7
O=C[C@@]1(OC(=O)c2cnn[nH]2)CCCN[C@@H]2CCCC[C@H]2C1: 1.6
O=C[C@@]1(OC(=O)c2cnn[nH]2)CCCN[C@@H]2CCCC[C@@H]2C1: 4.3

**C11H12 (±0.5 kcal/mol)**

CCC=C=Cc1ccccc1: 0.0
CC=C=CCc1ccccc1: 3.5
C#C/C=C/C=C/C=C/C1CC1: 57.2

**C12H13ClF3N3O2S (±0.3 kcal/mol)**

FC(F)(F)Oc1cc2c(o1)S[C@@H](/N=C/[C@H]1CC[C@@H](Cl)NC1)N2: 0.0
FC(F)(F)Oc1cc2c(o1)S[C@@H](/N=C\[C@@H]1CC[C@@H](Cl)NC1)N2: 3.6
FC(F)(F)Oc1cc2c(o1)S[C@@H](/N=C/[C@@H]1CC[C@H](Cl)NC1)N2: 5.2

**C9H9F2N3O (±0.2 kcal/mol)**

C=C[C@@H]1c2[nH]c(C(N)=O)nc2[C@H]1C(F)F: 0.0
C=C[C@@H]1c2[nH]c(C(N)=O)nc2[C@@H]1C(F)F: 0.3

**C15H20N4O5 (±0.3 kcal/mol)**

O=C(O[C@@H](/C=N\OCCO)C(=O)Nc1ccncc1)[C@@H]1CCNC1: 0.0
O=C(O[C@@H](/C=N\OCCO)C(=O)Nc1ccncc1)[C@H]1CCNC1: 1.6
O=C(O[C@@H](/C=N/OCCO)C(=O)Nc1ccncc1)[C@H]1CCNC1: 2.5
O=C(O[C@@H](/C=N/OCCO)C(=O)Nc1ccncc1)[C@@H]1CCNC1: 2.9

**C7H6N4O2S2 (±0.7 kcal/mol)**

O=S(=O)(Nc1ncccn1)c1cnsc1: 0.0
O=S(=O)(Nc1ccccc1)c1nnsn1: 21.5
O=S(=O)(Nc1nnns1)c1ccccc1: 24.4

**C6H12N2O3S (±0.2 kcal/mol)**

CO/C(CC(N)=O)=N/C[S@@](C)=O: 0.0
CO/C(CC(N)=O)=N\C[S@@](C)=O: 0.9